Electron affinities of radicals, calculated (gas phase, 298.15 K, from a machine-learned potential, ±2 kJ/mol)

| radical | anion | electron affinity (kJ/mol) |
| --- | --- | --- |
| [NH]C(=O)C1CCCC1CO | [NH-]C(=O)C1CCCC1CO | 322.2 |
| NC(=O)[C]1CCCC1CO | NC(=O)[C-]1CCCC1CO | 180.7 |
| [NH]C(=O)C1CCCC1F | [NH-]C(=O)C1CCCC1F | 301.4 |
| NC(=O)[C]1CCCC1F | NC(=O)[C-]1CCCC1F | 181.0 |
| [NH]C(=O)C1CCCC1N | [NH-]C(=O)C1CCCC1N | 289.6 |
| NC(=O)[C]1CCCC1N | NC(=O)[C-]1CCCC1N | 137.9 |